Calculated reaction enthalpies from bond strengths (isolated molecules, 298.15 K, bond dissociation enthalpies in kcal/mol, ±0.6 kcal/mol)

CC(C)c1cnccc1CN + F (hydrogen fluoride) -> NF + Cc1ccncc1C(C)C
Broken: N-C in CC(C)c1cnccc1CN 74.6, F-H in F (hydrogen fluoride) 136.3
Formed: N-F in NF 69.7, C-H in Cc1ccncc1C(C)C 91.3
ΔH = 210.9 - 161.0 = 49.9 kcal/mol

BrC(CCC1CO1)c1ccncc1 + O (water) -> OC1CO1 (hydroxyoxirane) + CCC(Br)c1ccncc1
Broken: C-C in BrC(CCC1CO1)c1ccncc1 97.7, O-H in O (water) 118.6
Formed: C-O in OC1CO1 (hydroxyoxirane) 105.5, C-H in CCC(Br)c1ccncc1 101.9
ΔH = 216.3 - 207.4 = 8.9 kcal/mol

C=CC(S)OCC=CC(F)(F)F + OO (hydrogen peroxide) -> OOCC=CC(F)(F)F + C=CC(O)S
Broken: O-C in C=CC(S)OCC=CC(F)(F)F 69.5, O-O in OO (hydrogen peroxide) 50.1
Formed: O-O in OOCC=CC(F)(F)F 43.7, C-O in C=CC(O)S 78.5
ΔH = 119.6 - 122.2 = -2.6 kcal/mol